# Calculated proton affinities (gas phase, 298.15 K, from a machine-learned potential, ±0.5 kcal/mol)

## COC(=O)N1CCC([N+](=O)[O-])CC1=O

ion formed: atom; proton affinity (kcal/mol)
- COC(=O)N1CCC([N+](=O)[O-])CC1=[OH+]: O; 218.1
- COC(=[OH+])N1CCC([N+](=O)[O-])CC1=O: O; 215.9

## CC#CC(CS)N=O

- CC#CC(C[SH2+])N=O: S; 191.1